**Geometry (computed, isolated molecules, Å, at the energy minimum)**

20
C7H7NO5
H -1.4460 3.4695 -0.9280
H 0.3856 -2.9438 2.7302
O 0.1041 1.4330 -0.3419
H -2.8091 2.8655 0.0459
N 0.6145 0.1745 -0.6728
C -0.0690 -1.5629 1.0126
C 0.7107 -2.2040 2.0213
C -1.7323 2.8577 -0.0750
H 0.7880 -1.5513 -3.1660
O 0.8980 -1.4050 -2.2200
H 2.8797 -1.8740 2.4407
O -1.9500 0.4814 -0.4678
O 0.0273 0.5860 -2.8420
H -1.1101 -1.6922 0.7797
C -1.2775 1.4554 -0.3151
H -1.2444 3.2628 0.8082
C 0.4569 -0.1552 -2.0015
O 2.0300 -0.7829 0.9108
C 1.9640 -1.6943 1.9092
C 0.7796 -0.7202 0.3715

Structure: CC(=O)ON(C(=O)O)c1ccco1

18
C5H7NO5
N -0.1051 -0.7012 -0.6428
H -1.7573 1.6182 1.9575
C -0.4190 1.3666 0.3178
C 1.2858 -1.3123 1.2732
C 0.9962 -1.3964 -0.1919
C -0.4875 -0.4603 -2.0020
O 1.6676 -2.0554 -0.9716
H -1.0160 3.1216 1.3326
H 1.5399 -0.2878 1.5405
H 0.8888 -1.6821 -2.3983
O 0.5924 1.7381 -0.1876
H 0.4160 -1.6100 1.8537
O 0.1943 -1.1685 -2.8758
C -1.4342 2.1570 1.0704
O -1.3588 0.3147 -2.2530
H -2.2989 2.2907 0.4226
O -0.8288 0.0334 0.2738
H 2.1246 -1.9664 1.4811

Structure: CC(=O)ON(C(C)=O)C(=O)O

13
C3H4FNO4
H 2.6310 -1.2348 1.6626
F -1.3259 1.6684 0.4598
C -1.6568 0.1943 -1.2832
C 0.7704 -0.4130 1.1011
O -1.2289 -0.6135 -2.0485
O 0.2408 0.1906 -0.0457
H 2.7163 0.4061 0.9904
O -2.7274 0.9636 -1.4395
H -3.1045 0.7258 -2.2949
C 2.2426 -0.5698 0.9002
O 0.1173 -0.7087 2.0462
N -1.1250 0.3463 0.0457
H 2.4502 -0.9553 -0.0941

Structure: CC(=O)ON(F)C(=O)O